Relaxed molecules, computed positions (Å). Atoms in no particular order

C1: at (0.397, 0.645, -1.002)
C2: at (0.675, 0.135, 2.365)
S3: at (0.788, -0.380, -2.401)
O4: at (0.780, 0.476, -3.551)
H5: at (1.724, -1.023, 3.386)
N6: at (-0.652, 0.436, -0.336)
H7: at (-1.126, 1.058, 2.939)
H8: at (-1.350, -0.427, 2.029)
H9: at (-1.913, 1.675, 0.728)
C10: at (-0.893, 1.303, 0.811)
O11: at (1.631, 0.689, 1.888)
C12: at (-0.760, 0.487, 2.084)
O13: at (1.973, -1.111, -2.063)
H14: at (-0.622, -2.082, -1.596)
H15: at (1.147, 1.417, -0.812)
H16: at (-0.204, 2.150, 0.836)
C17: at (-0.565, -1.499, -2.509)
H18: at (-1.479, -0.941, -2.679)
H19: at (-0.327, -2.130, -3.362)
O20: at (0.780, -0.877, 3.245)

Bonds of each atom but hydrogen, with their lengths:
C1: S3 1.778, N6 1.260, H15 1.093
C2: O11 1.203, C12 1.504, O20 1.345
S3: C1 1.778, O4 1.434, O13 1.433, C17 1.759
O4: S3 1.434
N6: C1 1.260, C10 1.458
C10: N6 1.458, H9 1.089, C12 1.518, H16 1.092
O11: C2 1.203
C12: C2 1.504, H7 1.091, H8 1.089, C10 1.518
O13: S3 1.433
C17: S3 1.759, H14 1.085, H18 1.084, H19 1.087
O20: C2 1.345, H5 0.966

Double bonds: C1=N6, C2=O11, S3=O4, S3=O13

SMILES: CS(=O)(=O)/C=N/CCC(=O)O

Atoms in the order of the SMILES: C17, S3, O4, O13, C1, N6, C10, C12, C2, O11, O20

C1: at (1.796, 1.215, -2.103)
C2: at (-1.748, -2.018, 1.065)
F3: at (4.211, -1.220, -1.988)
H4: at (-2.403, 1.529, -0.767)
H5: at (-0.471, 1.387, 2.351)
H6: at (0.739, 0.000, -0.596)
C7: at (-1.875, -0.881, 0.275)
H8: at (-1.607, 2.469, 0.468)
H9: at (-2.328, -0.956, -0.706)
C10: at (-1.419, 0.354, 0.729)
H11: at (-2.106, -2.971, 0.699)
C12: at (-1.161, -1.931, 2.323)
H13: at (3.016, -0.568, -0.554)
C14: at (-0.832, 0.432, 1.990)
H15: at (-1.061, -2.814, 2.938)
C16: at (-0.321, 1.758, -1.055)
H17: at (-0.330, 2.654, -1.668)
C18: at (-0.704, -0.702, 2.785)
C19: at (-1.502, 1.572, -0.148)
C20: at (3.025, -0.685, -1.638)
H21: at (1.695, 2.148, -2.655)
C22: at (0.712, 0.914, -1.175)
H23: at (-0.248, -0.626, 3.763)
F24: at (2.072, -1.595, -1.978)
N25: at (2.849, 0.533, -2.351)

Bonds of each atom but hydrogen, with their lengths:
C1: H21 1.089, C22 1.458, N25 1.279
C2: C7 1.390, H11 1.082, C12 1.391
F3: C20 1.347
C7: C2 1.390, H9 1.083, C10 1.393
C10: C7 1.393, C14 1.393, C19 1.503
C12: C2 1.391, H15 1.081, C18 1.390
C14: H5 1.083, C10 1.393, C18 1.391
C16: H17 1.086, C19 1.501, C22 1.339
C18: C12 1.390, C14 1.391, H23 1.082
C19: H4 1.094, H8 1.093, C10 1.503, C16 1.501
C20: F3 1.347, H13 1.090, F24 1.361, N25 1.422
C22: C1 1.458, H6 1.082, C16 1.339
F24: C20 1.361
N25: C1 1.279, C20 1.422

Double bonds: C1=N25, C16=C22
Aromatic bonds: C2:C7, C2:C12, C7:C10, C10:C14, C12:C18, C14:C18

SMILES: FC(F)/N=C\C=C\Cc1ccccc1

Atoms in the order of the SMILES: F24, C20, F3, N25, C1, C22, C16, C19, C10, C14, C18, C12, C2, C7

H1: at (-0.818, -0.731, -0.730)
H2: at (1.176, 1.678, -4.109)
C3: at (2.104, 1.104, -4.100)
H4: at (-4.542, -1.899, -0.343)
C5: at (-1.113, -0.464, 2.215)
H6: at (-1.623, 0.966, 0.692)
H7: at (3.693, 1.252, -0.507)
C8: at (0.159, -0.269, -0.661)
H9: at (-0.856, -1.597, 4.023)
H10: at (2.593, 0.459, 1.561)
C11: at (0.778, 0.171, -1.831)
C12: at (2.050, 0.728, -1.767)
H13: at (2.798, 1.527, -4.817)
H14: at (-2.006, -0.257, 4.152)
H15: at (0.261, 0.061, -2.771)
C16: at (0.160, -0.628, 1.829)
C17: at (2.701, 0.827, -0.535)
C18: at (2.077, 0.380, 0.613)
C19: at (0.784, -0.161, 0.580)
C20: at (-3.858, -1.263, 0.159)
C21: at (-1.630, -1.045, 3.496)
H22: at (-2.463, -1.721, 3.297)
C23: at (-2.124, 0.329, 1.419)
C24: at (-3.085, -0.531, 0.726)
O25: at (2.744, 1.189, -2.842)
H26: at (0.821, -1.152, 2.513)
H27: at (-2.673, 0.981, 2.103)
H28: at (1.892, 0.068, -4.365)

Bonds of each atom but hydrogen, with their lengths:
C3: H2 1.091, H13 1.084, O25 1.414, H28 1.090
C5: C16 1.340, C21 1.499, C23 1.511
C8: H1 1.083, C11 1.395, C19 1.394
C11: C8 1.395, C12 1.390, H15 1.078
C12: C11 1.390, C17 1.397, O25 1.360
C16: C5 1.340, C19 1.472, H26 1.086
C17: H7 1.080, C12 1.397, C18 1.381
C18: H10 1.082, C17 1.381, C19 1.402
C19: C8 1.394, C16 1.472, C18 1.402
C20: H4 1.060, C24 1.206
C21: C5 1.499, H9 1.087, H14 1.092, H22 1.091
C23: C5 1.511, H6 1.089, C24 1.464, H27 1.093
C24: C20 1.206, C23 1.464
O25: C3 1.414, C12 1.360

Double bond: C5=C16
Triple bond: C20#C24
Aromatic bonds: C8:C11, C8:C19, C11:C12, C12:C17, C17:C18, C18:C19

SMILES: C#CC/C(C)=C\c1ccc(OC)cc1

Atoms in the order of the SMILES: C20, C24, C23, C5, C21, C16, C19, C18, C17, C12, O25, C3, C11, C8

H1: at (-2.271, -0.492, 1.236)
H2: at (-0.318, 2.721, 0.653)
C3: at (-0.909, -1.323, 2.592)
H4: at (-1.613, -2.037, 2.990)
H5: at (-1.213, 0.258, -0.979)
H6: at (0.092, -1.322, 3.004)
H7: at (-1.985, 1.985, 0.624)
H8: at (0.277, -1.820, -1.028)
C9: at (-1.258, -0.469, 1.628)
C10: at (1.656, -0.237, -1.382)
C11: at (-0.920, 1.835, 0.523)
H12: at (0.638, 0.570, 1.455)
C13: at (0.922, -1.471, -1.836)
H14: at (0.281, -1.248, -2.690)
C15: at (-0.441, 0.806, -0.452)
O16: at (2.846, -0.252, -1.152)
C17: at (0.841, 1.031, -1.213)
C18: at (-0.357, 0.528, 1.030)
H19: at (1.634, -2.248, -2.093)
H20: at (0.621, 1.426, -2.209)
H21: at (1.472, 1.757, -0.701)

Bonds of each atom but hydrogen, with their lengths:
C3: H4 1.079, H6 1.082, C9 1.334
C9: H1 1.086, C3 1.334, C18 1.471
C10: C13 1.506, O16 1.212, C17 1.517
C11: H2 1.079, H7 1.080, C15 1.496, C18 1.511
C13: H8 1.091, C10 1.506, H14 1.091, H19 1.085
C15: H5 1.084, C11 1.496, C17 1.508, C18 1.510
O16: C10 1.212
C17: C10 1.517, C15 1.508, H20 1.094, H21 1.090
C18: C9 1.471, C11 1.511, H12 1.083, C15 1.510

Double bonds: C3=C9, C10=O16

SMILES: C=C[C@@H]1C[C@H]1CC(C)=O

Atoms in the order of the SMILES: C3, C9, C18, C11, C15, C17, C10, C13, O16

C1: at (1.975, 0.836, 1.577)
C2: at (-2.184, -1.283, -1.565)
C3: at (-1.419, -1.782, -0.508)
F4: at (3.331, 1.888, -0.072)
H5: at (-2.950, 0.504, -2.467)
C6: at (-1.038, 0.447, 0.337)
C7: at (-1.798, 0.950, -0.715)
H8: at (3.734, -0.740, 1.476)
N9: at (1.012, 1.616, 1.058)
H10: at (-2.990, -1.714, -3.511)
H11: at (-2.190, -3.084, -2.739)
H12: at (3.797, 1.945, 1.851)
H13: at (-1.266, -2.850, -0.423)
N14: at (4.187, 0.047, 1.034)
H15: at (-1.950, 2.019, -0.804)
H16: at (-3.782, -2.572, -2.195)
C17: at (-0.855, -0.932, 0.433)
H18: at (-0.260, -1.331, 1.244)
H19: at (-0.446, 0.948, 2.335)
H20: at (5.123, 0.159, 1.383)
O21: at (1.786, -0.075, 2.368)
C22: at (-2.363, 0.094, -1.656)
H23: at (-0.908, 2.335, 1.341)
H24: at (1.274, 2.207, 0.289)
C25: at (3.400, 1.206, 1.154)
C26: at (-0.395, 1.373, 1.336)
C27: at (-2.819, -2.214, -2.560)

Bonds of each atom but hydrogen, with their lengths:
C1: N9 1.344, O21 1.221, C25 1.532
C2: C3 1.397, C22 1.392, C27 1.503
C3: C2 1.397, H13 1.082, C17 1.388
F4: C25 1.405
C6: C7 1.392, C17 1.394, C26 1.506
C7: C6 1.392, H15 1.083, C22 1.392
N9: C1 1.344, H24 1.005, C26 1.455
N14: H8 1.010, H20 1.005, C25 1.406
C17: C3 1.388, C6 1.394, H18 1.082
O21: C1 1.221
C22: C2 1.392, H5 1.082, C7 1.392
C25: C1 1.532, F4 1.405, H12 1.091, N14 1.406
C26: C6 1.506, N9 1.455, H19 1.087, H23 1.090
C27: C2 1.503, H10 1.088, H11 1.088, H16 1.090

Double bond: C1=O21
Aromatic bonds: C2:C3, C2:C22, C3:C17, C6:C7, C6:C17, C7:C22

SMILES: Cc1ccc(CNC(=O)[C@@H](N)F)cc1

Atoms in the order of the SMILES: C27, C2, C22, C7, C6, C26, N9, C1, O21, C25, N14, F4, C17, C3

C1: at (1.352, -0.838, 0.191)
H2: at (-3.213, 1.147, -0.459)
H3: at (-3.377, -0.568, 0.016)
C4: at (2.190, 0.868, -1.588)
H5: at (1.142, 1.063, -1.804)
H6: at (1.873, -0.532, 1.106)
H7: at (-0.099, -0.805, 2.199)
S8: at (2.410, -0.891, -1.261)
O9: at (-0.701, 1.586, 0.720)
N10: at (0.131, -1.146, 0.094)
H11: at (2.815, 1.099, -2.448)
C12: at (-2.682, 0.219, -0.262)
H13: at (-2.071, -0.067, -1.113)
S14: at (-1.619, 0.554, 1.104)
O15: at (-2.408, 0.685, 2.291)
H16: at (-1.379, -1.775, 1.404)
H17: at (2.520, 1.433, -0.718)
C18: at (-0.670, -0.960, 1.277)
O19: at (3.785, -1.073, -0.752)

Bonds of each atom but hydrogen, with their lengths:
C1: H6 1.096, S8 1.797, N10 1.263
C4: H5 1.088, S8 1.803, H11 1.088, H17 1.089
S8: C1 1.797, C4 1.803, O19 1.477
O9: S14 1.434
N10: C1 1.263, C18 1.441
C12: H2 1.087, H3 1.086, H13 1.086, S14 1.763
S14: O9 1.434, C12 1.763, O15 1.431, C18 1.795
O15: S14 1.431
C18: H7 1.096, N10 1.441, S14 1.795, H16 1.088
O19: S8 1.477

Double bonds: C1=N10, S8=O19, O9=S14, S14=O15

SMILES: C[S@@](=O)/C=N/CS(C)(=O)=O

Atoms in the order of the SMILES: C4, S8, O19, C1, N10, C18, S14, C12, O9, O15

H1: at (0.423, 1.762, -4.128)
O2: at (-2.087, 1.504, -2.322)
H3: at (1.390, -0.613, -0.179)
F4: at (0.699, -2.541, 4.243)
C5: at (-0.511, 1.206, -4.121)
O6: at (-0.099, 0.503, -1.922)
C7: at (0.447, -0.259, 0.216)
F8: at (-0.499, -0.749, 4.261)
H9: at (-0.793, -0.082, 1.991)
C10: at (-1.028, 1.115, -2.721)
H11: at (-1.247, 1.698, -4.746)
C12: at (0.156, -0.449, 1.620)
F13: at (1.613, -0.646, 4.683)
H14: at (-0.304, 0.207, -4.499)
H15: at (-1.385, 0.731, -0.303)
C16: at (0.692, -1.241, 3.909)
H17: at (1.957, -1.436, 2.151)
C18: at (-0.421, 0.345, -0.599)
C19: at (0.996, -1.051, 2.466)

Bonds of each atom but hydrogen, with their lengths:
O2: C10 1.197
F4: C16 1.342
C5: H1 1.087, C10 1.495, H11 1.084, H14 1.088
O6: C10 1.370, C18 1.371
C7: H3 1.082, C12 1.446, C18 1.335
F8: C16 1.336
C10: O2 1.197, C5 1.495, O6 1.370
C12: C7 1.446, H9 1.083, C19 1.336
F13: C16 1.342
C16: F4 1.342, F8 1.336, F13 1.342, C19 1.487
C18: O6 1.371, C7 1.335, H15 1.080
C19: C12 1.336, C16 1.487, H17 1.082

Double bonds: O2=C10, C7=C18, C12=C19

SMILES: CC(=O)O/C=C/C=C/C(F)(F)F

Atoms in the order of the SMILES: C5, C10, O2, O6, C18, C7, C12, C19, C16, F8, F4, F13

C1: at (-2.936, -0.397, 1.198)
C2: at (1.031, 2.035, 1.561)
C3: at (-0.434, 1.509, -0.769)
C4: at (-3.545, 0.757, 0.838)
C5: at (2.501, -0.771, -0.983)
H6: at (1.829, -3.401, -2.094)
H7: at (-0.009, 1.865, 1.830)
H8: at (-0.623, 1.430, -1.838)
H9: at (2.991, -1.102, -1.896)
H10: at (0.329, -2.578, -1.600)
H11: at (3.204, -0.200, -0.379)
H12: at (1.651, 1.956, 2.448)
H13: at (1.152, 3.026, 1.125)
C14: at (1.182, -3.155, -1.254)
N15: at (1.313, -0.025, -1.346)
H16: at (-4.525, 1.161, 1.008)
H17: at (-0.823, -1.068, 0.731)
H18: at (0.837, -4.075, -0.788)
C19: at (-1.525, 0.853, 0.006)
S20: at (2.095, -2.236, 0.000)
H21: at (-3.371, -1.193, 1.775)
C22: at (-1.610, -0.336, 0.653)
O23: at (1.507, 1.026, 0.676)
H24: at (-0.391, 2.568, -0.511)
C25: at (0.870, 0.812, -0.501)
O26: at (-2.697, 1.539, 0.112)

Bonds of each atom but hydrogen, with their lengths:
C1: C4 1.354, H21 1.075, C22 1.435
C2: H7 1.088, H12 1.085, H13 1.089, O23 1.424
C3: H8 1.088, C19 1.490, H24 1.091, C25 1.503
C4: C1 1.354, H16 1.074, O26 1.363
C5: H9 1.088, H11 1.089, N15 1.449, S20 1.810
C14: H6 1.088, H10 1.086, H18 1.087, S20 1.803
N15: C5 1.449, C25 1.269
C19: C3 1.490, C22 1.356, O26 1.362
S20: C5 1.810, C14 1.803
C22: C1 1.435, H17 1.078, C19 1.356
O23: C2 1.424, C25 1.355
C25: C3 1.503, N15 1.269, O23 1.355
O26: C4 1.363, C19 1.362

Double bond: N15=C25
Aromatic bonds: C1:C4, C1:C22, C4:O26, C19:C22, C19:O26

SMILES: CO/C(Cc1ccco1)=N\CSC

Atoms in the order of the SMILES: C2, O23, C25, C3, C19, C22, C1, C4, O26, N15, C5, S20, C14